Isomers, computed (gas phase, 298.15 K)

C6H8N4O4S (±0.011 eV)

| isomer | ΔH relative to the lowest isomer listed (eV) |
| --- | --- |
| O=C(O)n1c(CCO)nnc1/C(S)=N/O | 0.000 |
| O=C(O)n1c(CCO)nnc1/C(S)=N\O | 0.364 |

C15H21N3O3 (±0.04 eV)

| isomer | ΔH relative to the lowest isomer listed (eV) |
| --- | --- |
| CCC(=O)c1c(NC(C)(C)C)cccc1C(=O)NC(N)=O | 0.000 |
| CCO[C@@H]1N[C@@H](C(=O)Nc2ccccc2)CC[C@H]1C(N)=O | 0.595 |
| COC(=O)[C@@H]1CN(C(C)(C)C)Cc2cc(C(N)=O)ncc21 | 0.707 |
| COc1cc(C(=O)N[C@@H]2CN[C@H]3COCC[C@@H]3C2)ccn1 | 1.711 |
| O=C(N/C=C\c1c[nH]cn1)[C@@H]1CCC[C@@H]2CCCO[C@@H]2O1 | 1.860 |
| CC(=O)N[C@@H](C(C)=O)[C@@](C)(CN)c1ccccc1/C=N/O | 2.800 |
| CCOc1ccncc1/C(CC)=N\[C@@]1(/C=N/O)CCCO1 | 4.286 |
| C=Cc1cc(N[C@@H]2C[C@H](N(C)C)[C@@H](C=O)C[C@@H]2C=O)no1 | 4.354 |

C10H8O (±0.009 eV)

| isomer | ΔH relative to the lowest isomer listed (eV) |
| --- | --- |
| C#C/C=C/C(=C)c1ccco1 | 0.000 |
| C#C/C=C\C(=C)c1ccco1 | 0.047 |

C14H23FN2O (±0.012 eV)

| isomer | ΔH relative to the lowest isomer listed (eV) |
| --- | --- |
| O/N=C/[C@@H]1C[C@@H](F)C[C@H]1CC[C@H]1C[C@@H]2CCN[C@@H]21 | 0.000 |
| O/N=C/[C@@H]1C[C@H](F)C[C@H]1CC[C@H]1C[C@H]2CCN[C@@H]21 | 0.949 |
| O/N=C/[C@@H]1C[C@@H](F)C[C@H]1CC[C@@H]1C[C@@H]2CCN[C@@H]12 | 1.042 |
| O/N=C\[C@@H]1C[C@@H](F)C[C@@H]1CC[C@H]1C[C@@H]2CCN[C@H]21 | 1.169 |

C17H20FN3O3 (±0.04 eV)

| isomer | ΔH relative to the lowest isomer listed (eV) |
| --- | --- |
| CCOc1ccc(C(=O)Nc2cncc(F)n2)cc1COC(C)C | 0.000 |
| C[C@@H](c1nocc1/C(F)=N/O)[C@H]1CCc2ncccc2[C@H](O)CC1 | 2.785 |

C8H12N4O5S (±0.03 eV)

| isomer | ΔH relative to the lowest isomer listed (eV) |
| --- | --- |
| NC(=O)c1cnc(OCCCO)nc1S(N)(=O)=O | 0.000 |
| C[C@H]1[C@@H](C(=O)O)CN[C@@H]1S(=O)(=O)Nc1ncno1 | 0.852 |
| O=[N+]([O-])c1nnoc1S(=O)(=O)NC1CCCCC1 | 5.299 |

C13H17N5O5S (±0.015 eV)

| isomer | ΔH relative to the lowest isomer listed (eV) |
| --- | --- |
| C#C[C@@H]([C@@H]1[C@H](C(=O)OC)N[C@@H]2OCC[C@]12S(C)(=O)=O)n1cnnn1 | 0.000 |
| C#C[C@@H]([C@@H]1[C@@H](C(=O)OC)N[C@@H]2OCC[C@@]12S(C)(=O)=O)n1cnnn1 | 0.790 |
| C#C[C@@H]([C@@H]1[C@H](C(=O)OC)N[C@H]2OCC[C@]12S(C)(=O)=O)n1cnnn1 | 0.885 |
| C#C[C@@H]([C@H]1[C@@H](C(=O)OC)N[C@@H]2OCC[C@@]12S(C)(=O)=O)n1cnnn1 | 0.929 |

C9H11NO (±0.009 eV)

| isomer | ΔH relative to the lowest isomer listed (eV) |
| --- | --- |
| Cc1ccc(C/C=N/O)cc1 | 0.000 |
| Cc1ccc(C/C=N\O)cc1 | 0.018 |